A distorted molecule, computed positions (Å), displacements from the relaxed shape (Å), forces (eV/Å, ±0.009) and work on the way back, half of force times distance (eV). Atoms in the order of the SMILES, hydrogens last

**O=C(CCCl)O/N=C\[SiH3]**

atom,x (Å),y (Å),z (Å),dx (Å),dy (Å),dz (Å),Fx (eV/Å),Fy (eV/Å),Fz (eV/Å),work (eV)
O1,-1.249,1.827,-0.446,-0.031,0.029,0.023,2.181,-1.430,-0.825,0.064
C2,-0.385,0.935,-0.469,0.033,0.027,-0.027,-2.964,2.359,0.650,0.026
C3,0.721,0.761,-1.417,0.015,0.031,0.008,-1.769,-1.748,-2.684,0.051
C4,0.612,1.876,-2.448,-0.052,0.035,0.005,4.372,-0.704,0.952,0.124
Cl5,2.039,1.632,-3.713,0.040,0.005,-0.096,-1.420,0.325,1.227,0.086
O6,-0.553,0.046,0.498,-0.014,0.061,-0.065,0.742,-2.196,1.458,0.120
N7,0.478,-1.015,0.555,0.029,0.022,0.018,-0.366,0.295,-0.179,0.004
C8,0.210,-1.833,1.505,-0.028,-0.002,-0.010,0.812,0.471,-0.673,0.008
Si9,-1.165,-1.675,2.708,-0.006,-0.028,-0.064,-0.288,0.222,1.807,0.060
H10,0.546,-0.295,-1.944,-0.075,-0.048,-0.046,0.484,2.206,1.077,0.096
H11,1.615,0.674,-0.891,-0.041,-0.049,0.002,1.663,0.048,0.615,0.035
H12,-0.240,1.756,-2.971,0.022,-0.074,0.047,-2.663,0.038,-1.834,0.074
H13,0.750,2.852,-2.006,-0.035,0.036,-0.010,-0.040,0.125,-0.216,-0.004
H14,0.965,-2.615,1.600,0.001,0.022,0.053,-0.105,0.144,-0.187,0.003
H15,-0.991,-2.794,3.715,0.035,-0.022,0.002,-0.232,0.337,-0.636,0.008
H16,-1.036,-0.417,3.511,-0.030,-0.046,0.025,0.052,-0.292,-0.383,-0.001
H17,-2.427,-1.661,2.005,0.027,0.057,-0.075,-0.461,-0.202,-0.167,0.006

Sum of the work: 0.760 eV. Energy above the relaxed shape: 0.791 eV